Geometry (calculated, isolated molecules, Å, at the energy minimum)

24
C9H14S
H -1.061 -2.200 -3.181
C -0.027 0.528 1.059
H 2.267 -2.044 0.753
H 0.478 -2.092 1.223
H -2.728 0.243 -2.248
C 0.105 1.679 2.010
H -2.825 -2.199 -3.048
H -0.430 2.596 3.828
C -1.882 -0.435 -2.285
C 2.465 0.642 0.409
H 2.784 1.286 1.230
H 0.771 2.481 1.714
C -0.553 1.752 3.166
H -0.758 -0.181 1.449
S -0.719 1.235 -0.492
H 3.300 0.003 0.134
C 1.343 -1.511 0.932
C 1.277 -0.183 0.807
H -1.230 0.967 3.476
H -2.041 -1.218 -4.273
C -1.951 -1.577 -3.247
H 2.220 1.287 -0.436
H 0.027 -0.861 -1.489
C -0.833 -0.200 -1.492
SMILES: C=C[C@@H](S/C=C/C)C(=C)C

24
C9H14S
H -0.704 0.403 2.483
C 1.620 -1.538 1.210
H 1.347 -1.989 0.266
C -0.886 -0.743 -0.809
C -0.032 1.720 0.972
H 0.426 -2.125 -2.702
H -1.588 2.024 2.355
C -0.816 1.360 1.991
C 1.510 -0.229 1.417
H -1.459 -0.343 0.018
C 1.042 0.806 0.432
C -0.619 -2.431 -2.661
H 0.747 3.629 0.397
H -1.086 -2.148 -3.606
C -1.320 -1.800 -1.502
H -2.271 -2.225 -1.203
H 1.992 -2.184 1.991
H -0.337 2.908 -0.783
C -0.169 3.046 0.285
H -0.995 3.619 0.700
S 0.573 0.144 -1.206
H -0.662 -3.518 -2.594
H 1.786 0.180 2.384
H 1.901 1.433 0.168
SMILES: C=C[C@@H](S/C=C\C)C(=C)C

26
C9H16S
C -0.044 1.214 -2.668
H 1.545 -0.655 -3.800
C 1.188 -0.951 -2.814
H -1.937 1.574 4.613
H -1.667 -0.098 4.116
H -0.224 2.129 -2.109
H -0.117 -0.229 2.267
C 0.928 0.282 -1.955
C 1.317 -1.098 0.118
H -1.004 0.715 -2.814
H 1.926 -1.613 -2.366
C -1.517 1.331 2.526
H -0.587 -0.576 -0.681
H 1.619 -2.919 1.139
S 0.242 1.367 0.462
H -3.185 0.721 3.724
H -1.910 2.251 2.107
C 0.408 -0.137 -0.572
H 0.266 -1.521 -2.947
H -0.107 -2.584 0.563
C -2.106 0.851 3.814
C 0.924 -2.262 0.636
H 1.877 0.808 -1.803
C -0.530 0.699 1.886
H 0.344 1.483 -3.650
H 2.352 -0.783 0.208
SMILES: C=C[C@@H](S/C=C/C)C(C)C